# Electron affinities of radicals (computed, isolated molecules, 298.15 K, ±3 kJ/mol)

radical: anion; electron affinity (kJ/mol)
COC(=O)[CH]Cc1cccc(OC(C)=O)c1: COC(=O)[CH-]Cc1cccc(OC(C)=O)c1; 181
[CH2]C(=O)Oc1cccc(CCC(=O)OC)c1: [CH2-]C(=O)Oc1cccc(CCC(=O)OC)c1; 226